Calculated tautomeric equilibria (isolated molecules, 298.15 K, from a machine-learned potential, ±2 kJ/mol)

tautomer A	tautomer B	ΔH (A to B) (kJ/mol)	ΔG (A to B) (kJ/mol)
CC(=O)Oc1csc(C#N)n1	C=C(O)Oc1csc(C#N)n1	105	108
CC(=O)Oc1csc(C(=O)O)n1	C=C(O)Oc1csc(C(=O)O)n1	111	113
CC(=O)Oc1csc(C(C)=O)n1	C=C(O)c1nc(OC(C)=O)cs1	40	44
CC(=O)Oc1csc(C(C)=O)n1	C=C(O)Oc1csc(C(C)=O)n1	103	107
CC(=O)Oc1csc(C(C)=O)n1	C=C(O)Oc1csc(C(=C)O)n1	147	152
CC(=O)Oc1csc(C(C)C)n1	C=C(O)OC1=CSC(=C(C)C)N1	204	200
CC(=O)Oc1csc(C(C)C)n1	CC(=O)OC1=CSC(=C(C)C)N1	92	88
CC(=O)Oc1csc(C(F)(F)F)n1	C=C(O)Oc1csc(C(F)(F)F)n1	111	113
CC(=O)Oc1csc(C(N)=O)n1	C=C(O)Oc1csc(C(=N)O)n1	163	167
CC(=O)Oc1csc(C(N)=O)n1	C=C(O)Oc1csc(C(N)=O)n1	107	110
CC(=O)Oc1csc(C(N)=O)n1	CC(=O)Oc1csc(C(=N)O)n1	56	58
CC(=O)Oc1csc(C)n1	C=C1NC(OC(C)=O)=CS1	101	103
CC(=O)Oc1csc(C)n1	C=C(O)OC1=CSC(=C)N1	206	210
CC(=O)Oc1csc(C2CC2)n1	C=C(O)Oc1csc(C2CC2)n1	100	104